Calculated conformers (gas phase, atoms numbered as in the SMILES, hydrogens last, machine-learned potential, ±0.004 eV)

OB(O)[C@@H](Oc1ccccc1)[C@@H]1CCCC[C@H]2NCC[C@@H]2C1:

conformer	shape	relative energy (eV)
1	H23-O1-B2-O3 0°; O1-B2-O3-H24 -180°; O1-B2-C4-O5 -178°; B2-C4-O5-C6 -165°; C4-O5-C6-C7 -171°	0.000
2	H23-O1-B2-O3 -178°; O1-B2-O3-H24 0°; O1-B2-C4-O5 -18°; B2-C4-O5-C6 -74°; C4-O5-C6-C7 1°	0.020
3	H23-O1-B2-O3 -179°; O1-B2-O3-H24 -180°; O1-B2-C4-O5 -179°; B2-C4-O5-C6 -164°; C4-O5-C6-C7 10°	0.059
4	H23-O1-B2-O3 -176°; O1-B2-O3-H24 0°; O1-B2-C4-O5 -31°; B2-C4-O5-C6 -71°; C4-O5-C6-C7 -179°	0.174
5	H23-O1-B2-O3 0°; O1-B2-O3-H24 -179°; O1-B2-C4-O5 1°; B2-C4-O5-C6 -161°; C4-O5-C6-C7 6°	0.176

OB(O)[C@@H](Oc1ccccc1)[C@@H]1CCCC[C@H]2NCC[C@H]2C1:

conformer	shape	relative energy (eV)
1	H23-O1-B2-O3 180°; O1-B2-O3-H24 -1°; O1-B2-C4-O5 -8°; B2-C4-O5-C6 -84°; C4-O5-C6-C7 -169°	0.000
2	H23-O1-B2-O3 -2°; O1-B2-O3-H24 -3°; O1-B2-C4-O5 160°; B2-C4-O5-C6 -65°; C4-O5-C6-C7 174°	0.224
3	H23-O1-B2-O3 -1°; O1-B2-O3-H24 -177°; O1-B2-C4-O5 -19°; B2-C4-O5-C6 -67°; C4-O5-C6-C7 -4°	0.246

CCC1CCN(C(=O)O)CC1:

conformer	shape	relative energy (eV)
1	C1-C2-C3-C4 -63°; C5-N6-C7-O8 3°; N6-C7-O9-H22 -179°	0.000
2	C1-C2-C3-C4 174°; C5-N6-C7-O8 -2°; N6-C7-O9-H22 180°	0.000
3	C1-C2-C3-C4 63°; C5-N6-C7-O8 -174°; N6-C7-O9-H22 179°	0.038
4	C1-C2-C3-C4 179°; C5-N6-C7-O8 6°; N6-C7-O9-H22 -179°	0.194
5	C1-C2-C3-C4 67°; C5-N6-C7-O8 178°; N6-C7-O9-H22 -179°	0.237

C=C/C=C/c1ccncc1:

conformer	shape	relative energy (eV)
1	C1-C2-C3-C4 180°; C3-C4-C5-C6 0°	0.000
2	C1-C2-C3-C4 30°; C3-C4-C5-C6 13°	0.137